Calculated tautomeric equilibria (gas phase, 298.15 K, from a machine-learned potential, ±3 kJ/mol)

tautomer A	tautomer B	ΔH (A to B) (kJ/mol)	ΔG (A to B) (kJ/mol)	B at equilibrium (%)
SC(N=c1cc[nH]nc1)C1CCCC1	SC(Nc1ccnnc1)C1CCCC1	-26	-27	>99
SC1Cc2[nH]nnc21	SC1Cc2n[nH]nc21	-15	-15	>99
SC1Cc2nn[nH]c21	SC1Cc2n[nH]nc21	-15	-15	>99
SC1SCCCC1=CNc1ncc[nH]1	SC1SCCCC1C=Nc1ncc[nH]1	-25	-21	>99
SC1SCCCC1=CN=c1[nH]cc[nH]1	SC1SCCCC1C=Nc1ncc[nH]1	-47	-43	>99